A relaxed molecule, calculated positions (bohr). Atoms in the order of the SMILES, hydrogens last

atom x y z
C1 -2.512 -9.437 -2.787
O2 -0.520 -9.029 -1.056
C3 -0.411 -6.715 0.062
C4 -2.093 -4.750 -0.421
C5 -1.800 -2.458 0.841
C6 0.135 -2.076 2.578
C7 0.355 0.374 3.946
C8 2.877 1.559 4.431
C9 1.098 2.775 2.555
C10 1.727 2.664 -0.154
C11 1.169 4.417 -1.889
C12 -0.191 6.811 -1.475
C13 0.603 9.105 -2.977
C14 -1.842 7.812 -3.577
C15 1.805 -4.069 3.027
C16 1.547 -6.364 1.790
H17 -2.376 -8.158 -4.400
H18 -2.314 -11.373 -3.431
H19 -4.348 -9.200 -1.880
H20 -3.616 -4.967 -1.758
H21 -3.097 -0.928 0.441
H22 -1.046 0.662 5.411
H23 4.513 0.627 3.638
H24 3.192 2.501 6.214
H25 0.153 4.468 3.197
H26 2.730 0.989 -0.769
H27 1.772 4.080 -3.821
H28 -0.850 7.178 0.420
H29 2.156 8.862 -4.278
H30 0.532 10.917 -2.047
H31 -3.578 8.747 -3.057
H32 -1.937 6.699 -5.284
H33 3.327 -3.821 4.370
H34 2.836 -7.909 2.139

Bonds of each atom but hydrogen, with their lengths:
C1: O2 2.670, H17 2.063, H18 2.050, H19 2.061
O2: C1 2.670, C3 2.572
C3: O2 2.572, C4 2.631, C16 2.635
C4: C3 2.631, C5 2.633, H20 2.038
C5: C4 2.633, C6 2.628, H21 2.045
C6: C5 2.628, C7 2.815, C15 2.639
C7: C6 2.815, C8 2.828, C9 2.873, H22 2.047
C8: C7 2.828, C9 2.857, H23 2.043, H24 2.041
C9: C7 2.873, C8 2.857, C10 2.783, H25 2.042
C10: C9 2.783, C11 2.529, H26 2.047
C11: C10 2.529, C12 2.784, H27 2.052
C12: C11 2.784, C13 2.855, C14 2.854, H28 2.040
C13: C12 2.855, C14 2.830, H29 2.040, H30 2.038
C14: C12 2.854, C13 2.830, H31 2.039, H32 2.040
C15: C6 2.639, C16 2.620, H33 2.045
C16: C3 2.635, C15 2.620, H34 2.042

Double bond: C10=C11
Aromatic bonds: C3:C4, C3:C16, C4:C5, C5:C6, C6:C15, C15:C16

SMILES: COc1ccc([C@H]2C[C@H]2/C=C\C2CC2)cc1